Computed geometry (isolated molecules, Å, at the energy minimum)

**CCC(=N)OCN(C)C, C6H14N2O**

Rotational constants (GHz): 2.669, 0.902, 0.797

23
CCC(=N)OCN(C)C C6H14N2O
C 1.061 0.270 2.697
C 1.968 -0.210 1.567
C 1.206 -0.970 0.518
N 1.323 -2.196 0.196
O 0.307 -0.180 -0.089
C -0.517 -0.820 -1.106
N -1.411 0.119 -1.668
C -0.747 1.181 -2.404
C -2.374 0.641 -0.715
H 0.288 0.931 2.310
H 1.635 0.813 3.444
H 0.574 -0.572 3.187
H 2.757 -0.854 1.954
H 2.444 0.647 1.088
H 2.049 -2.627 0.758
H -1.060 -1.634 -0.631
H 0.147 -1.224 -1.868
H -1.492 1.752 -2.956
H -0.049 0.746 -3.117
H -0.197 1.869 -1.751
H -3.136 1.206 -1.250
H -2.859 -0.186 -0.199
H -1.915 1.298 0.034

**O/N=C(/CF)CBr, C3H5BrFNO**

Rotational constants (GHz): 2.081, 1.129, 0.799

12
O/N=C(/CF)CBr C3H5BrFNO
O -1.777 1.346 -0.365
N -1.248 0.459 0.568
C -0.156 -0.070 0.163
C 0.518 -0.986 1.130
F 0.697 -2.228 0.533
C 0.482 0.176 -1.158
Br 1.894 1.507 -0.945
H -2.576 1.651 0.071
H -0.094 -1.108 2.019
H 1.506 -0.608 1.394
H -0.214 0.579 -1.881
H 0.969 -0.718 -1.528

**O=C(O)CCOC(=O)Cc1ccco1, C9H10O5**

Rotational constants (GHz): 0.971, 0.661, 0.478

24
O=C(O)CCOC(=O)Cc1ccco1 C9H10O5
O -1.405 1.419 -2.139
C -1.404 0.335 -1.618
O -1.819 0.116 -0.359
C -0.893 -0.931 -2.257
C 0.618 -0.831 -2.404
O 1.220 -0.397 -1.174
C 1.274 -1.305 -0.188
O 0.962 -2.460 -0.312
C 1.761 -0.666 1.095
C 0.767 0.300 1.637
C -0.193 0.197 2.589
C -0.877 1.456 2.607
C -0.274 2.222 1.665
O 0.732 1.534 1.064
H -2.018 0.976 0.038
H -1.333 -1.023 -3.249
H -1.161 -1.793 -1.655
H 0.884 -0.059 -3.118
H 1.039 -1.789 -2.701
H 2.702 -0.153 0.898
H 1.926 -1.461 1.816
H -0.397 -0.670 3.191
H -1.692 1.751 3.244
H -0.416 3.232 1.329

**CC(=O)Nc1c[nH]cc1NC(=O)[C@@H]1CC[C@H]2CCNC[C@]2(N)C1, C16H25N5O2**

Rotational constants (GHz): 0.594, 0.106, 0.097

48
CC(=O)Nc1c[nH]cc1NC(=O)[C@@H]1CC[C@H]2CCNC[C@]2(N)C1 C16H25N5O2
C 0.062 4.131 3.746
C 0.135 4.805 2.398
O 0.090 6.019 2.280
N 0.234 3.954 1.343
C 0.376 4.362 0.015
C 0.656 5.622 -0.465
N 0.697 5.541 -1.832
C 0.461 4.262 -2.241
C 0.248 3.502 -1.114
N -0.129 2.141 -1.153
C 0.243 1.162 -0.291
O 0.945 1.365 0.694
C -0.304 -0.213 -0.604
C -1.382 -0.575 0.425
C -1.892 -1.995 0.211
C -0.744 -2.993 0.252
C -1.199 -4.441 0.110
C -0.005 -5.383 0.170
N 0.958 -5.004 -0.859
C 1.475 -3.659 -0.632
C 0.330 -2.655 -0.800
N -0.254 -2.736 -2.144
C 0.832 -1.236 -0.569
H 0.192 3.053 3.690
H 0.828 4.557 4.390
H -0.906 4.354 4.189
H 0.440 2.976 1.502
H 0.797 6.542 0.067
H 0.864 6.316 -2.441
H 0.452 3.984 -3.280
H -0.697 1.858 -1.931
H -0.757 -0.220 -1.598
H -2.204 0.143 0.367
H -0.942 -0.483 1.421
H -2.622 -2.246 0.984
H -2.394 -2.071 -0.755
H -0.250 -2.897 1.229
H -1.904 -4.686 0.907
H -1.723 -4.573 -0.839
H 0.436 -5.332 1.178
H -0.316 -6.412 -0.007
H 1.718 -5.668 -0.890
H 2.255 -3.451 -1.367
H 1.909 -3.542 0.373
H 0.386 -2.306 -2.803
H -0.301 -3.715 -2.407
H 1.323 -1.171 0.404
H 1.585 -0.988 -1.324